**Bond dissociation enthalpies of COc1ccc(C2NC2F)cc1, computed (gas phase, 298.15 K, ±0.5 kcal/mol)**

bond	radicals formed	bond dissociation enthalpy (kcal/mol)
C-O	[CH3] (methyl radical) + [O]c1ccc(C2NC2F)cc1	64.1
C-H	COc1ccc([C]2NC2F)cc1 + [H] (hydrogen atom)	96.5
C-H	[CH2]Oc1ccc(C2NC2F)cc1 + [H] (hydrogen atom)	97.6
N-H	COc1ccc(C2[N]C2F)cc1 + [H] (hydrogen atom)	99.0
C-O	C[O] (methoxy radical) + FC1NC1c1cc[c]cc1	101.9
C-H	COc1ccc(C2N[C]2F)cc1 + [H] (hydrogen atom)	105.9
C-C	COc1cc[c]cc1 + FC1[CH]N1	110.3
C-H	COc1[c]cc(C2NC2F)cc1 + [H] (hydrogen atom)	112.5
C-H	COc1c[c]c(C2NC2F)cc1 + [H] (hydrogen atom)	112.7
C-F	COc1ccc(C2[CH]N2)cc1 + [F] (fluorine atom)	120.7